Reaction enthalpies from bond strengths (computed, gas phase, 298.15 K, bond dissociation enthalpies in kJ/mol, ±2 kJ/mol)

Cc1ccc2cccnc2c1 + N -> CN + c1ccc2ncccc2c1; broken C-C in Cc1ccc2cccnc2c1 434.0, N-H in N 448.6; formed C-N in CN 352.4, C-H in c1ccc2ncccc2c1 471.7; ΔH 882.6 - 824.1 = 58.5 kJ/mol

C=CCCCCCC(C)C + C -> C=CCCCCC + CC(C)C; broken C-C in C=CCCCCCC(C)C 371.0, C-H in C 438.0; formed C-C in C=CCCCCC 374.1, C-H in CC(C)C 425.8; ΔH 809.0 - 799.9 = 9.1 kJ/mol

NCC(=C=O)c1ccc(C(F)(F)F)cc1 + F -> Fc1ccc(C(F)(F)F)cc1 + NCC=C=O; broken C-C in NCC(=C=O)c1ccc(C(F)(F)F)cc1 444.6, F-H in F 570.3; formed C-F in Fc1ccc(C(F)(F)F)cc1 529.7, C-H in NCC=C=O 424.2; ΔH 1014.9 - 953.9 = 61.0 kJ/mol